Conformers (calculated, gas phase, atoms numbered as in the SMILES, hydrogens last, ±0.4 kJ/mol)

C#CC[C@@H](O)[C@H](O)P(C)C:

| conformer | shape | energy above the lowest (kJ/mol) |
| --- | --- | --- |
| 1 | C2-C3-C4-O5 173°; C3-C4-O5-H15 -178°; C3-C4-C6-O7 -65°; C4-C6-O7-H17 -39°; C4-C6-P8-C9 179°; hydrogen bond O7-H···O5 2.20 Å | 0.0 |
| 2 | C2-C3-C4-O5 176°; C3-C4-O5-H15 74°; C3-C4-C6-O7 73°; C4-C6-O7-H17 -51°; C4-C6-P8-C9 97° | 6.2 |
| 3 | C2-C3-C4-O5 66°; C3-C4-O5-H15 -174°; C3-C4-C6-O7 -65°; C4-C6-O7-H17 -40°; C4-C6-P8-C9 -179°; hydrogen bond O7-H···O5 2.21 Å | 6.5 |
| 4 | C2-C3-C4-O5 171°; C3-C4-O5-H15 84°; C3-C4-C6-O7 -75°; C4-C6-O7-H17 -164°; C4-C6-P8-C9 -73°; hydrogen bond O5-H···O7 2.07 Å | 6.5 |
| 5 | C2-C3-C4-O5 55°; C3-C4-O5-H15 -58°; C3-C4-C6-O7 -179°; C4-C6-O7-H17 43°; C4-C6-P8-C9 -96°; hydrogen bond O7-H···O5 2.15 Å | 6.6 |

C#CC[C@@H](O)[C@@H](O)c1ccc(OC)cc1:

| conformer | shape | energy above the lowest (kJ/mol) |
| --- | --- | --- |
| 1 | C2-C3-C4-O5 54°; C3-C4-O5-H20 -47°; C3-C4-C6-O7 -64°; C4-C6-O7-H22 -48°; C4-C6-C8-C9 74°; hydrogen bond O7-H···O5 2.20 Å | 0.0 |
| 2 | C2-C3-C4-O5 176°; C3-C4-O5-H20 173°; C3-C4-C6-O7 -175°; C4-C6-O7-H22 169°; C4-C6-C8-C9 -77°; hydrogen bond O5-H···O7 2.20 Å | 3.3 |
| 3 | C2-C3-C4-O5 175°; C3-C4-O5-H20 65°; C3-C4-C6-O7 177°; C4-C6-O7-H22 36°; C4-C6-C8-C9 88°; hydrogen bond O7-H···O5 2.23 Å | 6.4 |
| 4 | C2-C3-C4-O5 57°; C3-C4-O5-H20 -53°; C3-C4-C6-O7 54°; C4-C6-O7-H22 169°; C4-C6-C8-C9 100° | 8.5 |

C#CC[C@@H](O)[C@H](O)c1ccc(OC)cc1:

| conformer | shape | energy above the lowest (kJ/mol) |
| --- | --- | --- |
| 1 | C2-C3-C4-O5 57°; C3-C4-O5-H20 -56°; C3-C4-C6-O7 -178°; C4-C6-O7-H22 45°; C4-C6-C8-C9 -104°; hydrogen bond O7-H···O5 2.16 Å | 0.0 |
| 2 | C2-C3-C4-O5 56°; C3-C4-O5-H20 -56°; C3-C4-C6-O7 -177°; C4-C6-O7-H22 45°; C4-C6-C8-C9 77°; hydrogen bond O7-H···O5 2.16 Å | 0.1 |
| 3 | C2-C3-C4-O5 -67°; C3-C4-O5-H20 168°; C3-C4-C6-O7 -177°; C4-C6-O7-H22 177°; C4-C6-C8-C9 74°; hydrogen bond O5-H···O7 2.17 Å | 1.4 |
| 4 | C2-C3-C4-O5 -67°; C3-C4-O5-H20 167°; C3-C4-C6-O7 -176°; C4-C6-O7-H22 177°; C4-C6-C8-C9 76°; hydrogen bond O5-H···O7 2.16 Å | 1.8 |

C#CC[C@@H](O)[C@H](O)c1ccc([N+](=O)[O-])cc1:

| conformer | shape | energy above the lowest (kJ/mol) |
| --- | --- | --- |
| 1 | C2-C3-C4-O5 57°; C3-C4-O5-H21 -56°; C3-C4-C6-O7 -177°; C4-C6-O7-H23 45°; C4-C6-C8-C9 81°; hydrogen bond O7-H···O5 2.15 Å | 0.0 |
| 2 | C2-C3-C4-O5 174°; C3-C4-O5-H21 -167°; C3-C4-C6-O7 -65°; C4-C6-O7-H23 -37°; C4-C6-C8-C9 108°; hydrogen bond O7-H···O5 2.18 Å | 4.5 |
| 3 | C2-C3-C4-O5 162°; C3-C4-O5-H21 170°; C3-C4-C6-O7 -175°; C4-C6-O7-H23 176°; C4-C6-C8-C9 -107°; hydrogen bond O5-H···O7 2.17 Å | 6.3 |
| 4 | C2-C3-C4-O5 -62°; C3-C4-O5-H21 -67°; C3-C4-C6-O7 -179°; C4-C6-O7-H23 47°; C4-C6-C8-C9 84°; hydrogen bond O7-H···O5 2.15 Å | 6.3 |
| 5 | C2-C3-C4-O5 59°; C3-C4-O5-H21 -51°; C3-C4-C6-O7 66°; C4-C6-O7-H23 171°; C4-C6-C8-C9 98° | 6.3 |

C#CCC[C@@H](O)[C@@H](O)C(C)(C)C:

| conformer | shape | energy above the lowest (kJ/mol) |
| --- | --- | --- |
| 1 | C2-C3-C4-C5 62°; C3-C4-C5-O6 57°; C4-C5-O6-H19 -159°; C4-C5-C7-O8 -62°; C5-C7-O8-H21 -44°; hydrogen bond O8-H···O6 2.20 Å | 0.0 |
| 2 | C2-C3-C4-C5 176°; C3-C4-C5-O6 50°; C4-C5-O6-H19 80°; C4-C5-C7-O8 -65°; C5-C7-O8-H21 -156°; hydrogen bond O6-H···O8 2.16 Å | 4.8 |
| 3 | C2-C3-C4-C5 176°; C3-C4-C5-O6 -61°; C4-C5-O6-H19 -160°; C4-C5-C7-O8 -68°; C5-C7-O8-H21 -41°; hydrogen bond O8-H···O6 2.19 Å | 6.6 |
| 4 | C2-C3-C4-C5 174°; C3-C4-C5-O6 53°; C4-C5-O6-H19 -65°; C4-C5-C7-O8 -63°; C5-C7-O8-H21 -50°; hydrogen bond O8-H···O6 2.18 Å | 6.9 |
| 5 | C2-C3-C4-C5 67°; C3-C4-C5-O6 68°; C4-C5-O6-H19 171°; C4-C5-C7-O8 -177°; C5-C7-O8-H21 -68°; hydrogen bond O6-H···O8 2.19 Å | 9.2 |

C#CCC[C@@H](O)[C@H](O)C(C)(C)C:

| conformer | shape | energy above the lowest (kJ/mol) |
| --- | --- | --- |
| 1 | C2-C3-C4-C5 -55°; C3-C4-C5-O6 176°; C4-C5-O6-H19 -43°; C4-C5-C7-O8 -65°; C5-C7-O8-H21 -46°; hydrogen bond O8-H···O6 2.17 Å | 0.0 |
| 2 | C2-C3-C4-C5 50°; C3-C4-C5-O6 43°; C4-C5-O6-H19 -81°; C4-C5-C7-O8 -175°; C5-C7-O8-H21 42°; hydrogen bond O8-H···O6 2.04 Å | 1.0 |
| 3 | C2-C3-C4-C5 -57°; C3-C4-C5-O6 82°; C4-C5-O6-H19 -57°; C4-C5-C7-O8 -146°; C5-C7-O8-H21 26°; hydrogen bond O8-H···O6 1.89 Å | 1.5 |
| 4 | C2-C3-C4-C5 176°; C3-C4-C5-O6 -63°; C4-C5-O6-H19 -46°; C4-C5-C7-O8 -83°; C5-C7-O8-H21 -36°; hydrogen bond O8-H···O6 1.99 Å | 4.0 |
| 5 | C2-C3-C4-C5 68°; C3-C4-C5-O6 66°; C4-C5-O6-H19 150°; C4-C5-C7-O8 -146°; C5-C7-O8-H21 150°; hydrogen bond O6-H···O8 1.91 Å | 4.6 |